# Conformers, computed (isolated molecules, atoms numbered as in the SMILES, hydrogens last, ±0.1 kcal/mol)

## COC(=O)N(N)[C@@]1(Cl)OC[C@@]2(Br)SCC[C@H]2[C@@H]1C#N

conformer: shape | energy above the lowest (kcal/mol)
1: C1-O2-C3-O4 -1°; O2-C3-N5-N6 173°; C3-N5-N6-H23 77°; C3-N5-C7-Cl8 -68°; N5 on C7 equatorial; Cl8 on C7 axial; Br12 on C11 equatorial; S13 on C11 axial; C15 on C16 equatorial; C18 on C17 equatorial | 0.00
2: C1-O2-C3-O4 -2°; O2-C3-N5-N6 14°; C3-N5-N6-H23 48°; C3-N5-C7-Cl8 149°; N5 on C7 equatorial; Cl8 on C7 axial; Br12 on C11 equatorial; S13 on C11 axial; C15 on C16 equatorial; C18 on C17 equatorial | 1.03
3: C1-O2-C3-O4 -2°; O2-C3-N5-N6 -170°; C3-N5-N6-H23 -86°; C3-N5-C7-Cl8 175°; N5 on C7 equatorial; Cl8 on C7 axial; Br12 on C11 equatorial; S13 on C11 axial; C15 on C16 equatorial; C18 on C17 equatorial | 3.00
4: C1-O2-C3-O4 -4°; O2-C3-N5-N6 -172°; C3-N5-N6-H23 23°; C3-N5-C7-Cl8 -174°; N5 on C7 equatorial; Cl8 on C7 axial; Br12 on C11 equatorial; S13 on C11 axial; C15 on C16 equatorial; C18 on C17 equatorial | 3.05

## COC(=O)N(N)[C@@H]1C[C@@H](B(O)O)O[C@H](N(C)C)[C@@H](C(F)(F)F)CN1

1: C1-O2-C3-O4 -1°; O2-C3-N5-N6 168°; C3-N5-N6-H28 -31°; C3-N5-C7-C8 -154°; C8-C9-B10-O11 -28°; hydrogen bond O12-H···N15 1.86 Å | 0.00
2: C1-O2-C3-O4 0°; O2-C3-N5-N6 -11°; C3-N5-N6-H28 -53°; C3-N5-C7-C8 -162°; C8-C9-B10-O11 158°; hydrogen bond O11-H···O13 2.25 Å | 6.49
3: C1-O2-C3-O4 0°; O2-C3-N5-N6 -22°; C3-N5-N6-H28 133°; C3-N5-C7-C8 -154°; C8-C9-B10-O11 175° | 9.78

## COC(=O)N(N)c1ccnnn1

1: C1-O2-C3-O4 0°; O2-C3-N5-N6 1°; C3-N5-N6-H16 -123°; C3-N5-C7-C8 0° | 0.00
2: C1-O2-C3-O4 -1°; O2-C3-N5-N6 178°; C3-N5-N6-H16 131°; C3-N5-C7-C8 25°; hydrogen bond N6-H···O4 2.09 Å | 2.57
3: C1-O2-C3-O4 0°; O2-C3-N5-N6 -180°; C3-N5-N6-H16 57°; C3-N5-C7-C8 180° | 3.30
4: C1-O2-C3-O4 0°; O2-C3-N5-N6 0°; C3-N5-N6-H16 58°; C3-N5-C7-C8 -180° | 5.84

## COC(=O)N(N)c1ccsc1

1: C1-O2-C3-O4 0°; O2-C3-N5-N6 0°; C3-N5-N6-H15 58°; C3-N5-C7-C8 -179° | 0.00
2: C1-O2-C3-O4 0°; O2-C3-N5-N6 1°; C3-N5-N6-H15 57°; C3-N5-C7-C8 2° | 0.35
3: C1-O2-C3-O4 1°; O2-C3-N5-N6 180°; C3-N5-N6-H15 60°; C3-N5-C7-C8 175° | 0.64
4: C1-O2-C3-O4 -1°; O2-C3-N5-N6 -173°; C3-N5-N6-H15 37°; C3-N5-C7-C8 35° | 0.69
5: C1-O2-C3-O4 0°; O2-C3-N5-N6 0°; C3-N5-N6-H15 -121°; C3-N5-C7-C8 1° | 2.87

## COC(=O)N(N)c1cncc2nnnc(S[C@@H](S)Cl)c12

1: C1-O2-C3-O4 -8°; O2-C3-N5-N6 169°; C3-N5-N6-H24 82°; C3-N5-C7-C8 110°; N14-C15-S16-C17 -10° | 0.00
2: C1-O2-C3-O4 -5°; O2-C3-N5-N6 172°; C3-N5-N6-H24 82°; C3-N5-C7-C8 102°; N14-C15-S16-C17 3° | 0.07
3: C1-O2-C3-O4 3°; O2-C3-N5-N6 -174°; C3-N5-N6-H24 35°; C3-N5-C7-C8 -100°; N14-C15-S16-C17 -8° | 0.94
4: C1-O2-C3-O4 -5°; O2-C3-N5-N6 172°; C3-N5-N6-H24 86°; C3-N5-C7-C8 103°; N14-C15-S16-C17 8° | 1.22
5: C1-O2-C3-O4 -2°; O2-C3-N5-N6 1°; C3-N5-N6-H24 49°; C3-N5-C7-C8 -100°; N14-C15-S16-C17 -11° | 1.83

## COC(=O)N(N)c1cncnc1

1: C1-O2-C3-O4 -1°; O2-C3-N5-N6 -173°; C3-N5-N6-H16 32°; C3-N5-C7-C8 -131° | 0.00
2: C1-O2-C3-O4 0°; O2-C3-N5-N6 0°; C3-N5-N6-H16 58°; C3-N5-C7-C8 -179° | 0.50
3: C1-O2-C3-O4 0°; O2-C3-N5-N6 0°; C3-N5-N6-H16 120°; C3-N5-C7-C8 180° | 4.09